## Computed deprotonation enthalpies of O=C(Cc1cnccn1)c1cccnn1 (isolated molecules, 298.15 K, ±3 kJ/mol)

ion formed: atom; deprotonation enthalpy (kJ/mol)
O=C([CH-]c1cnccn1)c1cccnn1: C; 1397